## Calculated enthalpies of isomers (isolated molecules, 298.15 K, ±0.02 eV)

### C7H7NO3

{"isomer": "O=C(O)c1cccc(NO)c1", "enthalpy_above_the_lowest_of_these_ev": 0.715}
{"isomer": "O=C(O)c1ccccc1NO", "enthalpy_above_the_lowest_of_these_ev": 0.633}
{"isomer": "COC(=O)n1ccc(C=O)c1", "enthalpy_above_the_lowest_of_these_ev": 0.000}

### C9H7NO

{"isomer": "O/N=C\\C#Cc1ccccc1", "enthalpy_above_the_lowest_of_these_ev": 3.278}
{"isomer": "C#Cc1ncccc1[C@H]1CO1", "enthalpy_above_the_lowest_of_these_ev": 3.184}
{"isomer": "C#C/C(=C\\C=C)C(=O)CC#N", "enthalpy_above_the_lowest_of_these_ev": 3.102}
{"isomer": "N#CCCC#Cc1ccco1", "enthalpy_above_the_lowest_of_these_ev": 2.612}
{"isomer": "C#CCc1cccnc1C=O", "enthalpy_above_the_lowest_of_these_ev": 2.175}
{"isomer": "C#Cc1cccc(C=O)c1N", "enthalpy_above_the_lowest_of_these_ev": 1.457}
{"isomer": "C#Cc1ccc(C(N)=O)cc1", "enthalpy_above_the_lowest_of_these_ev": 1.093}
{"isomer": "N#CCc1cccc(C=O)c1", "enthalpy_above_the_lowest_of_these_ev": 0.465}
{"isomer": "N#CCc1ccc(C=O)cc1", "enthalpy_above_the_lowest_of_these_ev": 0.464}
{"isomer": "c1ccc(-c2ncco2)cc1", "enthalpy_above_the_lowest_of_these_ev": 0.337}
{"isomer": "CC(=O)c1ccc(C#N)cc1", "enthalpy_above_the_lowest_of_these_ev": 0.216}
{"isomer": "O=Cc1c[nH]c2ccccc12", "enthalpy_above_the_lowest_of_these_ev": 0.000}